Conformers (calculated, isolated molecules, atoms numbered as in the SMILES, hydrogens last, from a machine-learned potential, ±0.004 eV):

**CN[C@@H]1C[C@@H]2C[C@H](C(F)F)C[C@H]2CCS1**

| conformer | shape | relative energy (eV) |
| --- | --- | --- |
| 1 | C1-N2-C3-C4 -170°; C6-C7-C8-F9 -179° | 0.000 |
| 2 | C1-N2-C3-C4 72°; C6-C7-C8-F9 177° | 0.049 |
| 3 | C1-N2-C3-C4 -161°; C6-C7-C8-F9 -65° | 0.059 |
| 4 | C1-N2-C3-C4 -165°; C6-C7-C8-F9 62° | 0.072 |
| 5 | C1-N2-C3-C4 -66°; C6-C7-C8-F9 -179° | 0.098 |

**CN[C@@H]1C[C@H]2C[C@@H](C(F)F)C[C@@H]2CCS1**

| conformer | shape | relative energy (eV) |
| --- | --- | --- |
| 1 | C1-N2-C3-C4 -171°; C6-C7-C8-F9 179° | 0.000 |
| 2 | C1-N2-C3-C4 -164°; C6-C7-C8-F9 179° | 0.008 |
| 3 | C1-N2-C3-C4 -67°; C6-C7-C8-F9 -62° | 0.039 |
| 4 | C1-N2-C3-C4 -156°; C6-C7-C8-F9 178° | 0.071 |
| 5 | C1-N2-C3-C4 70°; C6-C7-C8-F9 178° | 0.074 |

**CN[C@@H]1C[C@@H]2C[C@@H](S)CC[C@@H](S(N)(=O)=O)[C@H]2N1**

| conformer | shape | relative energy (eV) |
| --- | --- | --- |
| 1 | C1-N2-C3-C4 -79°; C6-C7-S8-H29 -64°; C10-C11-S12-N13 79°; C11-S12-N13-H35 -149° | 0.000 |
| 2 | C1-N2-C3-C4 -175°; C6-C7-S8-H29 -170°; C10-C11-S12-N13 -70°; C11-S12-N13-H35 126°; hydrogen bond N17-H···O15 2.09 Å | 0.006 |
| 3 | C1-N2-C3-C4 -69°; C6-C7-S8-H29 -54°; C10-C11-S12-N13 62°; C11-S12-N13-H35 50°; hydrogen bond N13-H···N17 2.17 Å; hydrogen bond N17-H···O14 2.29 Å | 0.031 |
| 4 | C1-N2-C3-C4 -63°; C6-C7-S8-H29 167°; C10-C11-S12-N13 -153°; C11-S12-N13-H35 162°; hydrogen bond N13-H···N17 2.23 Å | 0.051 |
| 5 | C1-N2-C3-C4 -62°; C6-C7-S8-H29 -67°; C10-C11-S12-N13 71°; C11-S12-N13-H35 -115°; hydrogen bond N17-H···O15 2.11 Å | 0.109 |

**CN[C@@H]1C[C@@H]2C[C@@H](S)CC[C@H](S(N)(=O)=O)[C@H]2N1**

| conformer | shape | relative energy (eV) |
| --- | --- | --- |
| 1 | C1-N2-C3-C4 -65°; C6-C7-S8-H29 -170°; C10-C11-S12-N13 164°; C11-S12-N13-H35 -79°; hydrogen bond N13-H···N17 2.07 Å | 0.000 |
| 2 | C1-N2-C3-C4 -178°; C6-C7-S8-H29 170°; C10-C11-S12-N13 159°; C11-S12-N13-H35 43°; hydrogen bond N13-H···N17 2.12 Å | 0.013 |
| 3 | C1-N2-C3-C4 -171°; C6-C7-S8-H29 -64°; C10-C11-S12-N13 -60°; C11-S12-N13-H35 -113°; hydrogen bond N17-H···O14 2.14 Å | 0.015 |
| 4 | C1-N2-C3-C4 -170°; C6-C7-S8-H29 67°; C10-C11-S12-N13 -61°; C11-S12-N13-H35 -113°; hydrogen bond N17-H···O15 2.14 Å | 0.024 |
| 5 | C1-N2-C3-C4 -173°; C6-C7-S8-H29 -63°; C10-C11-S12-N13 66°; C11-S12-N13-H35 -122°; hydrogen bond N17-H···O15 2.17 Å | 0.025 |

**CN[C@@H]1C[C@@H]2C[C@H](S)CC[C@H](S(N)(=O)=O)[C@H]2N1**

| conformer | shape | relative energy (eV) |
| --- | --- | --- |
| 1 | C1-N2-C3-C4 174°; C6-C7-S8-H29 -66°; C10-C11-S12-N13 66°; C11-S12-N13-H35 -124°; hydrogen bond N17-H···O15 2.24 Å | 0.000 |
| 2 | C1-N2-C3-C4 174°; C6-C7-S8-H29 176°; C10-C11-S12-N13 66°; C11-S12-N13-H35 110°; hydrogen bond N17-H···O14 2.23 Å | 0.012 |
| 3 | C1-N2-C3-C4 -166°; C6-C7-S8-H29 -67°; C10-C11-S12-N13 164°; C11-S12-N13-H35 -84°; hydrogen bond N13-H···N17 2.09 Å | 0.015 |
| 4 | C1-N2-C3-C4 -78°; C6-C7-S8-H29 -61°; C10-C11-S12-N13 -61°; C11-S12-N13-H35 -118°; hydrogen bond N17-H···O14 2.19 Å | 0.039 |
| 5 | C1-N2-C3-C4 177°; C6-C7-S8-H29 -67°; C10-C11-S12-N13 176°; C11-S12-N13-H35 131° | 0.062 |

**CN[C@@H]1C[C@@H]2CC[C@H](SC3CC3)C[C@H]2[C@@H](CO)[C@H]1/C=N/O**

| conformer | shape | relative energy (eV) |
| --- | --- | --- |
| 1 | C1-N2-C3-C4 55°; C7-C8-S9-C10 65°; C8-S9-C10-C11 -88°; C14-C15-C16-O17 -123°; C15-C16-O17-H46 -59°; N2 on C3 equatorial; C6 on C5 equatorial; C13 on C14 equatorial; C16 on C15 axial; C19 on C18 equatorial; C4 on C5 equatorial; S9 on C8 axial; C15 on C14 equatorial; hydrogen bond O17-H···N20 2.10 Å | 0.000 |
| 2 | C1-N2-C3-C4 62°; C7-C8-S9-C10 65°; C8-S9-C10-C11 139°; C14-C15-C16-O17 -180°; C15-C16-O17-H46 53°; N2 on C3 equatorial; C6 on C5 equatorial; C13 on C14 equatorial; C16 on C15 axial; C19 on C18 equatorial; C4 on C5 equatorial; S9 on C8 axial; C15 on C14 equatorial | 0.041 |
| 3 | C1-N2-C3-C4 -65°; C7-C8-S9-C10 175°; C8-S9-C10-C11 157°; C14-C15-C16-O17 -153°; C15-C16-O17-H46 69°; N2 on C3 equatorial; C6 on C5 equatorial; C13 on C14 equatorial; C16 on C15 axial; C19 on C18 equatorial; C4 on C5 equatorial; S9 on C8 axial; C15 on C14 equatorial; hydrogen bond N2-H···N20 2.23 Å | 0.046 |
| 4 | C1-N2-C3-C4 -60°; C7-C8-S9-C10 82°; C8-S9-C10-C11 67°; C14-C15-C16-O17 -124°; C15-C16-O17-H46 -61°; N2 on C3 equatorial; C6 on C5 equatorial; C13 on C14 equatorial; C16 on C15 axial; C19 on C18 equatorial; C4 on C5 equatorial; S9 on C8 axial; C15 on C14 equatorial; hydrogen bond O17-H···N20 2.09 Å | 0.163 |
| 5 | C1-N2-C3-C4 68°; C7-C8-S9-C10 173°; C8-S9-C10-C11 157°; C14-C15-C16-O17 -92°; C15-C16-O17-H46 63°; N2 on C3 equatorial; C6 on C5 equatorial; C13 on C14 equatorial; C16 on C15 axial; C19 on C18 equatorial; C4 on C5 equatorial; S9 on C8 axial; C15 on C14 equatorial | 0.209 |